**Bond dissociation enthalpy by substituent (computed, gas phase, 298.15 K, machine-learned potential, ±0.5 kcal/mol)**

substituent: molecule, product, bond dissociation enthalpy (kcal/mol)
- 4-nitrophenyl: O=[N+]([O-])c1ccc(CSSCc2cccs2)cc1, [CH2]c1ccc([N+](=O)[O-])cc1 + [S]SCc1cccs1, 49.6
- 4-chlorophenyl: Clc1ccc(CSSCc2cccs2)cc1, [CH2]c1ccc(Cl)cc1 + [S]SCc1cccs1, 49.8
- phenoxy: c1ccc(OCSSCc2cccs2)cc1, [CH2]Oc1ccccc1 + [S]SCc1cccs1, 59.5
- H: CSSCc1cccs1, [CH3] + [S]SCc1cccs1, 60.4
- trimethylsilyl: C[Si](C)(C)CSSCc1cccs1, [CH2][Si](C)(C)C + [S]SCc1cccs1, 60.8
- isopropyl: CC(C)CSSCc1cccs1, [CH2]C(C)C + [S]SCc1cccs1, 61.5
- hydroxymethyl: OCCSSCc1cccs1, [CH2]CO + [S]SCc1cccs1, 62.3
- 2-hydroxyethyl: OCCCSSCc1cccs1, [CH2]CCO + [S]SCc1cccs1, 62.3

- dimethylamino: CN(C)c1ncc(C=O)cn1, CN(C)c1n[c]c(C=O)cn1 + [H], 105.6
- tert-butyl: CC(C)(C)c1ncc(C=O)cn1, CC(C)(C)c1n[c]c(C=O)cn1 + [H], 105.7
- isopropyl: CC(C)c1ncc(C=O)cn1, CC(C)c1n[c]c(C=O)cn1 + [H], 105.9
- phenyl: O=Cc1cnc(-c2ccccc2)nc1, O=Cc1[c]nc(-c2ccccc2)nc1 + [H], 105.9
- vinyl: C=Cc1ncc(C=O)cn1, C=Cc1n[c]c(C=O)cn1 + [H], 106.0
- cyclopropyl: O=Cc1cnc(C2CC2)nc1, O=Cc1[c]nc(C2CC2)nc1 + [H], 106.1
- ethyl: CCc1ncc(C=O)cn1, CCc1n[c]c(C=O)cn1 + [H], 106.1
- methyl: Cc1ncc(C=O)cn1, Cc1n[c]c(C=O)cn1 + [H], 106.1
- aminomethyl: NCc1ncc(C=O)cn1, NCc1n[c]c(C=O)cn1 + [H], 106.2
- acetyl: CC(=O)c1ncc(C=O)cn1, CC(=O)c1n[c]c(C=O)cn1 + [H], 106.3
- benzyl: O=Cc1cnc(Cc2ccccc2)nc1, O=Cc1[c]nc(Cc2ccccc2)nc1 + [H], 106.3
- methoxy: COc1ncc(C=O)cn1, COc1n[c]c(C=O)cn1 + [H], 106.5
- methylthio: CSc1ncc(C=O)cn1, CSc1n[c]c(C=O)cn1 + [H], 106.5
- amino: Nc1ncc(C=O)cn1, Nc1n[c]c(C=O)cn1 + [H], 106.5
- methoxycarbonyl: COC(=O)c1ncc(C=O)cn1, COC(=O)c1n[c]c(C=O)cn1 + [H], 106.6
- carbamoyl: NC(=O)c1ncc(C=O)cn1, NC(=O)c1n[c]c(C=O)cn1 + [H], 106.6
- H: O=Cc1cncnc1, O=Cc1[c]ncnc1 + [H], 106.7
- ethynyl: C#Cc1ncc(C=O)cn1, C#Cc1n[c]c(C=O)cn1 + [H], 106.7
- formyl: O=Cc1cnc(C=O)nc1, O=Cc1[c]nc(C=O)nc1 + [H], 106.8
- acetamido: CC(=O)Nc1ncc(C=O)cn1, CC(=O)Nc1n[c]c(C=O)cn1 + [H], 106.9
- hydroxymethyl: O=Cc1cnc(CO)nc1, O=Cc1[c]nc(CO)nc1 + [H], 106.9
- mercapto: O=Cc1cnc(S)nc1, O=Cc1[c]nc(S)nc1 + [H], 106.9
- hydroxy: O=Cc1cnc(O)nc1, O=Cc1[c]nc(O)nc1 + [H], 107.1
- carboxy: O=Cc1cnc(C(=O)O)nc1, O=Cc1[c]nc(C(=O)O)nc1 + [H], 107.3
- acetoxy: CC(=O)Oc1ncc(C=O)cn1, CC(=O)Oc1n[c]c(C=O)cn1 + [H], 107.6
- trifluoromethyl: O=Cc1cnc(C(F)(F)F)nc1, O=Cc1[c]nc(C(F)(F)F)nc1 + [H], 107.8
- methylsulfonyl: CS(=O)(=O)c1ncc(C=O)cn1, CS(=O)(=O)c1n[c]c(C=O)cn1 + [H], 107.8
- cyano: N#Cc1ncc(C=O)cn1, N#Cc1n[c]c(C=O)cn1 + [H], 107.9
- fluoro: O=Cc1cnc(F)nc1, O=Cc1[c]nc(F)nc1 + [H], 108.1
- nitro: O=Cc1cnc([N+](=O)[O-])nc1, O=Cc1[c]nc([N+](=O)[O-])nc1 + [H], 108.3
- bromo: O=Cc1cnc(Br)nc1, O=Cc1[c]nc(Br)nc1 + [H], 109.3
- chloro: O=Cc1cnc(Cl)nc1, O=Cc1[c]nc(Cl)nc1 + [H], 109.4